# Reaction enthalpies from bond strengths (calculated, isolated molecules, 298.15 K, bond dissociation enthalpies in kcal/mol, from a machine-learned potential, ±0.5 kcal/mol)

C#CC1CC(F)C(=O)O1 + Br -> C#CBr + O=C1OCCC1F: ΔH 14.5 kcal/mol
  broken: C-C in C#CC1CC(F)C(=O)O1 120.3, Br-H in Br 87.2
  formed: C-Br in C#CBr 95.3, C-H in O=C1OCCC1F 97.7

C#CC1CC(N(C)C)C(=O)O1 + Br -> CN(C)C1CC(Br)OC1=O + C#C: ΔH 5.4 kcal/mol
  broken: C-C in C#CC1CC(N(C)C)C(=O)O1 120.2, Br-H in Br 87.2
  formed: C-Br in CN(C)C1CC(Br)OC1=O 68.8, C-H in C#C 133.2

C#CC1CC(N)C(=O)O1 + OO -> C#CO + NC1CC(O)OC1=O: ΔH -53.1 kcal/mol
  broken: C-C in C#CC1CC(N)C(=O)O1 120.4, O-O in OO 50.1
  formed: C-O in C#CO 122.4, C-O in NC1CC(O)OC1=O 101.2

C#CC1CC(OC(C)=O)C(=O)O1 + O -> CC(=O)O + C#CC1CC(O)C(=O)O1: ΔH 0.4 kcal/mol
  broken: C-O in C#CC1CC(OC(C)=O)C(=O)O1 99.7, O-H in O 118.6
  formed: C-O in CC(=O)O 109.3, O-H in C#CC1CC(O)C(=O)O1 108.6

C#CC1CC(OC(C)=O)OC1=O + Br -> CC(=O)OBr + C#CC1CCOC1=O: ΔH 38.8 kcal/mol
  broken: O-C in C#CC1CC(OC(C)=O)OC1=O 91.5, Br-H in Br 87.2
  formed: O-Br in CC(=O)OBr 42.5, C-H in C#CC1CCOC1=O 97.4